## Calculated enthalpies of isomers of C7H11NO3 (isolated molecules, 298.15 K, ±0.009 eV)

{"isomer": "N[C@@H]1C[C@H](C(=O)O)CCC1=O", "relative_enthalpy_ev": 0.006}
{"isomer": "N[C@@H]1C[C@@H](C(=O)O)CCC1=O", "relative_enthalpy_ev": 0.000}